## Enthalpies of isomers, computed (isolated molecules, 298.15 K, machine-learned potential, ±1.2 kJ/mol)

### C9H16O4S

isomer: ΔH relative to the lowest isomer listed (kJ/mol)
CCS(=O)(=O)[C@]1(C=O)CCC[C@H]1OC: 0.0
CCS(=O)(=O)[C@]1(C=O)CCC[C@@H]1OC: 9.9

### C12H12BrFN6OS

CS[C@H]1CC[C@@H](C(=O)c2nnc3c(Br)cnnc3n2)[C@H](F)N1: 0.6
CS[C@H]1CC[C@H](C(=O)c2nnc3c(Br)cnnc3n2)[C@@H](F)N1: 16.0
CS[C@H]1CC[C@H](C(=O)c2nnc3c(Br)cnnc3n2)[C@H](F)N1: 0.0
CS[C@H]1CC[C@@H](C(=O)c2nnc3c(Br)cnnc3n2)[C@@H](F)N1: 10.9